**Calculated bond strengths (gas phase, 298.15 K, some bonds left out, machine-learned potential, ±0.6 kcal/mol)**

**CS(=O)(=O)C1CCCC(Cc2ccccc2)N1**

bond	radicals formed	bond dissociation enthalpy (kcal/mol)
C-H	CS(=O)(=O)C1CCCC(Cc2cc[c]cc2)N1 + hydrogen atom, [H]	113.0
C-H	CS(=O)(=O)C1CCCC(Cc2[c]cccc2)N1 + hydrogen atom, [H]	112.8
C-H	CS(=O)(=O)C1CCCC(Cc2c[c]ccc2)N1 + hydrogen atom, [H]	112.7
C-C	[CH2]C1CCCC(S(C)(=O)=O)N1 + phenyl radical, [c]1ccccc1	104.6
C-H	[CH2]S(=O)(=O)C1CCCC(Cc2ccccc2)N1 + hydrogen atom, [H]	104.2
C-H	CS(=O)(=O)C1CC[CH]C(Cc2ccccc2)N1 + hydrogen atom, [H]	100.8
C-H	CS(=O)(=O)C1C[CH]CC(Cc2ccccc2)N1 + hydrogen atom, [H]	99.5
N-H	CS(=O)(=O)C1CCCC(Cc2ccccc2)[N]1 + hydrogen atom, [H]	97.4
C-H	CS(=O)(=O)C1CCC[C](Cc2ccccc2)N1 + hydrogen atom, [H]	92.2
C-H	CS(=O)(=O)C1CCCC([CH]c2ccccc2)N1 + hydrogen atom, [H]	90.4
C-H	CS(=O)(=O)[C]1CCCC(Cc2ccccc2)N1 + hydrogen atom, [H]	87.6
C-C	CS(=O)(=O)C1CCC[CH]N1 + benzyl radical, [CH2]c1ccccc1	73.5
C-S	C[S](=O)=O + [CH]1CCCC(Cc2ccccc2)N1	66.8
C-S	methyl radical, [CH3] + O=[S](=O)C1CCCC(Cc2ccccc2)N1	65.4

**CS(=O)(=O)C1CCCC(Cl)N1**

bond	radicals formed	bond dissociation enthalpy (kcal/mol)
C-H	[CH2]S(=O)(=O)C1CCCC(Cl)N1 + hydrogen atom, [H]	104.3
N-H	CS(=O)(=O)C1CCCC(Cl)[N]1 + hydrogen atom, [H]	101.1
C-H	CS(=O)(=O)C1C[CH]CC(Cl)N1 + hydrogen atom, [H]	100.3
C-H	CS(=O)(=O)C1[CH]CCC(Cl)N1 + hydrogen atom, [H]	99.4
C-H	CS(=O)(=O)C1CCC[C](Cl)N1 + hydrogen atom, [H]	96.4
C-Cl	CS(=O)(=O)C1CCC[CH]N1 + chlorine atom, [Cl]	82.7
C-S	methyl radical, [CH3] + O=[S](=O)C1CCCC(Cl)N1	69.1
C-S	C[S](=O)=O + ClC1CCC[CH]N1	66.6